Tautomeric equilibria (computed, gas phase, 298.15 K, ±0.013 eV)

{"tautomer_a": "C#CC(=N)O", "tautomer_b": "C#CC(N)=O", "delta_h_a_to_b_ev": -0.479, "delta_g_a_to_b_ev": -0.518}
{"tautomer_a": "C#CC=C(C)O", "tautomer_b": "C#CCC(C)=O", "delta_h_a_to_b_ev": -0.108, "delta_g_a_to_b_ev": -0.141}
{"tautomer_a": "C#CCC(=C)O", "tautomer_b": "C#CCC(C)=O", "delta_h_a_to_b_ev": -0.481, "delta_g_a_to_b_ev": -0.513}
{"tautomer_a": "C#CNC(=C)O", "tautomer_b": "C#CNC(C)=O", "delta_h_a_to_b_ev": -0.992, "delta_g_a_to_b_ev": -0.960}
{"tautomer_a": "C#CN=C(C)O", "tautomer_b": "C#CNC(C)=O", "delta_h_a_to_b_ev": -0.251, "delta_g_a_to_b_ev": -0.272}
{"tautomer_a": "C#COC(=C)O", "tautomer_b": "C#COC(C)=O", "delta_h_a_to_b_ev": -1.088, "delta_g_a_to_b_ev": -1.100}